## Heats of reaction, calculated (gas phase, 298.15 K, from a machine-learned potential, ±0.7 kcal/mol)

{"reaction": "NC(CO)C(=O)OCC(F)(F)F + ClCl ⇌ NC(C(=O)OCC(F)(F)F)C(O)Cl + Cl", "type": "chlorination of a saturated carbon", "delta_h_kcal_per_mol": -33.9}
{"reaction": "NC(CO)C(=O)OCC(F)(F)F ⇌ C=C(N)C(=O)OCC(F)(F)F + O", "type": "loss of water", "delta_h_kcal_per_mol": 3.5}
{"reaction": "NC(CO)C(=O)OCC(F)(F)F + O ⇌ NC(CO)C(=O)O + OCC(F)(F)F", "type": "hydrolysis of the C(=O)-O bond", "delta_h_kcal_per_mol": 1.2}
{"reaction": "NC(CO)C(=O)OCC(F)(F)F + ClCl ⇌ NC(CO)C(=O)OC(Cl)C(F)(F)F + Cl", "type": "chlorination of a saturated carbon", "delta_h_kcal_per_mol": -25.1}
{"reaction": "NC(CO)C(=O)OCC(F)(F)F ⇌ NC(C=O)C(=O)OCC(F)(F)F + [H][H]", "type": "loss of hydrogen from the alcohol", "delta_h_kcal_per_mol": 20.9}
{"reaction": "NC(CO)C(=O)OCC(F)(F)F + C ⇌ CC(N)C(=O)OCC(F)(F)F + CO", "type": "exchange of groups with methane", "delta_h_kcal_per_mol": 7.0}
{"reaction": "NC(CO)C(=O)OCC(F)(F)F + C ⇌ CC(N)CO + O=COCC(F)(F)F", "type": "exchange of groups with methane", "delta_h_kcal_per_mol": 8.6}